Bond dissociation enthalpy by substituent, computed (isolated molecules, 298.15 K, ±2 kJ/mol)

| substituent | molecule | product | bond dissociation enthalpy (kJ/mol) |
| --- | --- | --- | --- |
| acetamido | CC(=O)NN1CCC(C(C)=O)CC1 | CC(=O)NN1[CH]CC(C(C)=O)CC1 + [H] | 391.6 |
| acetyl | CC(=O)C1CCN(C(C)=O)CC1 | CC(=O)C1C[CH]N(C(C)=O)CC1 + [H] | 387.6 |
| methoxycarbonyl | COC(=O)N1CCC(C(C)=O)CC1 | COC(=O)N1[CH]CC(C(C)=O)CC1 + [H] | 390.5 |
| hydroxymethyl | CC(=O)C1CCN(CO)CC1 | CC(=O)C1C[CH]N(CO)CC1 + [H] | 383.9 |
| methylsulfonyl | CC(=O)C1CCN(S(C)(=O)=O)CC1 | CC(=O)C1C[CH]N(S(C)(=O)=O)CC1 + [H] | 396.2 |
| amino | CC(=O)C1CCN(N)CC1 | CC(=O)C1C[CH]N(N)CC1 + [H] | 388.3 |
| isopropyl | CC(=O)C1CCN(C(C)C)CC1 | CC(=O)C1C[CH]N(C(C)C)CC1 + [H] | 380.7 |
| benzyl | CC(=O)C1CCN(Cc2ccccc2)CC1 | CC(=O)C1C[CH]N(Cc2ccccc2)CC1 + [H] | 384.8 |

| substituent | molecule | product | bond dissociation enthalpy (kJ/mol) |
| --- | --- | --- | --- |
| H | CC=C=Cc1ccncc1 | [CH3] + [CH]=C=Cc1ccncc1 | 313.2 |
| cyclopropyl | C(=CCC1CC1)=Cc1ccncc1 | [CH]=C=Cc1ccncc1 + [CH2]C1CC1 | 301.4 |
| isopropenyl | C=C(C)CC=C=Cc1ccncc1 | [CH2]C(=C)C + [CH]=C=Cc1ccncc1 | 257.9 |
| formyl | O=CCC=C=Cc1ccncc1 | [CH2]C=O + [CH]=C=Cc1ccncc1 | 280.0 |
| 4-chlorophenyl | Clc1ccc(CC=C=Cc2ccncc2)cc1 | [CH2]c1ccc(Cl)cc1 + [CH]=C=Cc1ccncc1 | 260.8 |
| trimethylsilyl | C[Si](C)(C)CC=C=Cc1ccncc1 | [CH2][Si](C)(C)C + [CH]=C=Cc1ccncc1 | 307.5 |
| mercapto | SCC=C=Cc1ccncc1 | [CH2]S + [CH]=C=Cc1ccncc1 | 285.1 |
| methyl | CCC=C=Cc1ccncc1 | [CH2]C + [CH]=C=Cc1ccncc1 | 309.4 |